Enthalpies of isomers (calculated, isolated molecules, 298.15 K):

C15H16N6O2S (±4 kJ/mol):

isomer: relative enthalpy (kJ/mol)
O=C(Nc1ccccn1)N[C@H](Cc1cnc[nH]1)Cc1nc(O)cs1: 0
CC(C)(C)c1ccc(NS(=O)(=O)c2cnccn2)c2ncnnc12: 271
C#C/C(=N\c1ccnnc1OC[C@H]1CCSC1)c1nonc1NC: 661

C11H21P (±0.9 kJ/mol):

CP(C)[C@H]1C[C@@H]2CCCC[C@@H]2C1: 3
CP(C)C1C[C@H]2CCCC[C@@H]2C1: 0
CP(C)[C@@H]1C[C@@H]2CCCC[C@@H]2C1: 3

C8H14FNO (±0.9 kJ/mol):

C=C[C@H](CF)O/C=C/N(C)C: 0
C=C[C@H](CF)O/C=C\N(C)C: 0

C12H15NO (±1 kJ/mol):

C=C(C)C/C(Cc1ccccc1)=N\O: 0
C=C(C)C/C(Cc1ccccc1)=N/O: 0